Computed tautomeric equilibria (gas phase, 298.15 K, ±0.03 eV)

tautomer A: tautomer B; ΔH (A to B) (eV); ΔG (A to B) (eV); B at equilibrium (%)
- O=C(Nc1ccnnc1)C1CCCCOC1: OC(N=c1cc[nH]nc1)=C1CCCCOC1; 0.972; 0.974; <1
- O=C(Nc1ccnnc1)C1CCCCOC1: OC(Nc1ccnnc1)=C1CCCCOC1; 0.857; 0.856; <1
- O=C(Nc1ccnnc1)C1CCCCOC1: OC(=Nc1ccnnc1)C1CCCCOC1; 0.472; 0.474; <1
- O=C(Nc1ccnnc1)C1CCCCOC1: O=C(N=c1cc[nH]nc1)C1CCCCOC1; 0.443; 0.445; <1
- O=C(Nc1ccnnc1)c1ccnc2ccnnc12: OC(=Nc1ccnnc1)c1ccnc2ccnnc12; 0.496; 0.500; <1
- O=C(Nc1ccnnc1)c1ccnc2ccnnc12: O=C(N=c1cc[nH]nc1)c1ccnc2ccnnc12; 0.668; 0.643; <1
- O=C(Nc1ccnnc1C(F)(F)F)c1ccccc1: OC(=Nc1ccnnc1C(F)(F)F)c1ccccc1; 0.524; 0.519; <1
- O=C(Nc1ccnnc1C(F)(F)F)c1ccccc1: O=C(N=c1cc[nH]nc1C(F)(F)F)c1ccccc1; 0.464; 0.467; <1